Reaction thermochemistry (calculated, isolated molecules, 298.15 K, from a machine-learned potential, ±0.7 kcal/mol)

reaction: heat of reaction (kcal/mol) | ΔG (kcal/mol)
O=CCC(=O)OCC(=O)O + CO (methanol) → COC(=O)COC(=O)CC=O + O (water): -5.3 | -4.0
O=CCC(=O)OCC(=O)O + C (methane) → CCC=O (propanal) + O=COCC(=O)O: 7.2 | 5.3
O=CCC(=O)OCC(=O)O + CO (methanol) → COC(O)CC(=O)OCC(=O)O: -14.8 | -0.9
O=CCC(=O)OCC(=O)O + ClCl (chlorine) → O=CCC(=O)OC(Cl)C(=O)O + Cl (hydrogen chloride): -23.7 | -22.7
CSCC=CCC(=O)N=[N+]=[N-] + C=CC=C (1,3-butadiene) → CSCC1CC=CCC1CC(=O)N=[N+]=[N-]: -37.9 | -22.7
CSCC=CCC(=O)N=[N+]=[N-] + C#C (acetylene) → CSCC=CCC(=O)n1ccnn1: -59.9 | -46.8
CSCC=CCC(=O)N=[N+]=[N-] + ClCl (chlorine) → CSC(Cl)C=CCC(=O)N=[N+]=[N-] + Cl (hydrogen chloride): -27.1 | -26.1
CSCC=CCC(=O)N=[N+]=[N-] + C (methane) → C=CCSC + CCC(=O)N=[N+]=[N-]: 4.4 | 1.7
CC(C)(C)CC(=O)CCO + C (methane) → CCC(C)(C)C + O=CCCO: 10.1 | 7.5
CC(C)(C)CC(=O)CCO + ClCl (chlorine) → CC(C)(CCl)CC(=O)CCO + Cl (hydrogen chloride): -29.7 | -29.1
CC(C)(C)CC(=O)CCO + CN (methylamine) → CN=C(CCO)CC(C)(C)C + O (water): 3.9 | 4.3
CC(C)(C)CC(=O)CCO → CC(C)(C)CC(=O)CC=O + [H][H] (hydrogen): 20.7 | 11.2
CC(=O)Oc1cscn1 + O[N+](=O)[O-] (nitric acid) → CC(=O)Oc1ncsc1[N+](=O)[O-] + O (water): -22.2 | -20.4
CC(=O)Oc1cscn1 + C (methane) → CC (ethane) + O=COc1cscn1: 10.4 | 10.2
CC(=O)Oc1cscn1 + ClCl (chlorine) → CC(=O)Oc1csc(Cl)n1 + Cl (hydrogen chloride): -26.4 | -25.7
CC(=O)Oc1cscn1 + O (water) → CC(=O)O (acetic acid) + Oc1cscn1: -4.0 | -5.1